Tautomers, computed (isolated molecules, 298.15 K, ±3 kJ/mol):

{"tautomer_a": "CC(C)c1ccc2ccc(N)nc2c1", "tautomer_b": "CC(C)c1ccc2ccc(=N)[nH]c2c1", "delta_h_a_to_b_kj_per_mol": 38, "delta_g_a_to_b_kj_per_mol": 37, "b_at_equilibrium": "<1"}
{"tautomer_a": "CC(C)c1ccc2ccc(O)cc2n1", "tautomer_b": "CC(C)=c1ccc2c(n1)CC(O)=CC=2", "delta_h_a_to_b_kj_per_mol": 145, "delta_g_a_to_b_kj_per_mol": 138, "b_at_equilibrium": "<1"}
{"tautomer_a": "CC(C)c1ccc2ccc(O)cc2n1", "tautomer_b": "CC(C)=C1CC=c2ccc(O)cc2=N1", "delta_h_a_to_b_kj_per_mol": 161, "delta_g_a_to_b_kj_per_mol": 155, "b_at_equilibrium": "<1"}
{"tautomer_a": "CC(C)c1ccc2ccc(O)cc2n1", "tautomer_b": "CC(C)=C1C=CC2=C(CC(=O)C=C2)N1", "delta_h_a_to_b_kj_per_mol": 125, "delta_g_a_to_b_kj_per_mol": 118, "b_at_equilibrium": "<1"}
{"tautomer_a": "CC(C)c1ccc2ccc(O)nc2c1", "tautomer_b": "CC(C)c1ccc2ccc(=O)[nH]c2c1", "delta_h_a_to_b_kj_per_mol": -12, "delta_g_a_to_b_kj_per_mol": -13, "b_at_equilibrium": ">99"}
{"tautomer_a": "CC(C)c1ccc2ccc(O)nc2c1", "tautomer_b": "CC(C)=c1ccc2c(c1)N=C(O)CC=2", "delta_h_a_to_b_kj_per_mol": 132, "delta_g_a_to_b_kj_per_mol": 126, "b_at_equilibrium": "<1"}
{"tautomer_a": "CC(C)c1ccc2ccc(O)nc2c1", "tautomer_b": "CC(C)c1ccc2c(c1)=NC(=O)CC=2", "delta_h_a_to_b_kj_per_mol": 144, "delta_g_a_to_b_kj_per_mol": 140, "b_at_equilibrium": "<1"}
{"tautomer_a": "CC(C)c1ccc2ccc(O)nc2c1", "tautomer_b": "CC(C)=c1ccc2c(c1)NC(O)=CC=2", "delta_h_a_to_b_kj_per_mol": 153, "delta_g_a_to_b_kj_per_mol": 146, "b_at_equilibrium": "<1"}
{"tautomer_a": "CC(C)c1ccc2ccc(S)cc2n1", "tautomer_b": "CC(C)=C1C=CC2=C(CC(=S)C=C2)N1", "delta_h_a_to_b_kj_per_mol": 149, "delta_g_a_to_b_kj_per_mol": 145, "b_at_equilibrium": "<1"}
{"tautomer_a": "CC(C)c1ccc2ccc(S)cc2n1", "tautomer_b": "CC(C)=C1CC=c2ccc(S)cc2=N1", "delta_h_a_to_b_kj_per_mol": 161, "delta_g_a_to_b_kj_per_mol": 156, "b_at_equilibrium": "<1"}
{"tautomer_a": "CC(C)c1ccc2ccc(S)cc2n1", "tautomer_b": "CC(C)c1ccc2c(n1)=CC(=S)CC=2", "delta_h_a_to_b_kj_per_mol": 144, "delta_g_a_to_b_kj_per_mol": 144, "b_at_equilibrium": "<1"}
{"tautomer_a": "CC(C)c1ccc2ccccc2n1", "tautomer_b": "CC(C)=C1C=Cc2ccccc2N1", "delta_h_a_to_b_kj_per_mol": 62, "delta_g_a_to_b_kj_per_mol": 58, "b_at_equilibrium": "<1"}